Bond dissociation enthalpies, computed (isolated molecules, 298.15 K, some bonds left out, from a machine-learned potential, ±0.5 kcal/mol)

COC(=O)CC(N)(O)S

bond: radicals formed, bond dissociation enthalpy (kcal/mol)
C-S: COC(=O)C[C](N)O + [SH], 70.0
C-C: [CH2]C(=O)OC + N[C](O)S, 81.3
C-N: COC(=O)C[C](O)S + [NH2], 85.6
S-H: COC(=O)CC(N)(O)[S] + [H], 88.0
C-O: [CH3] + NC(O)(S)CC([O])=O, 91.0
C-O: COC(=O)C[C](N)S + [OH], 92.8
C-H: COC(=O)[CH]C(N)(O)S + [H], 94.3
C-C: CO[C]=O + [CH2]C(N)(O)S, 95.2
C-H: [CH2]OC(=O)CC(N)(O)S + [H], 100.1
N-H: COC(=O)CC([NH])(O)S + [H], 100.6
C-O: C[O] + NC(O)(S)C[C]=O, 102.9

COC(N)(O)CCC#N

C-O: [CH3] + N#CCCC(N)([O])O, 83.0
C-C: [CH2]C(N)(O)OC + [CH2]C#N, 85.1
C-C: CO[C](N)O + [CH2]CC#N, 89.5
C-O: C[O] + N#CCC[C](N)O, 91.1
C-N: CO[C](O)CCC#N + [NH2], 91.6
C-H: COC(N)(O)C[CH]C#N + [H], 93.1
C-H: [CH2]OC(N)(O)CCC#N + [H], 97.4
C-O: CO[C](N)CCC#N + [OH], 101.0
C-H: COC(N)(O)[CH]CC#N + [H], 102.9
N-H: COC([NH])(O)CCC#N + [H], 104.6
O-H: COC(N)([O])CCC#N + [H], 106.8
C-C: [CH2]CC(N)(O)OC + [C]#N, 121.5

COCC(C)(N)O

C-O: [CH3] + CC(N)(O)C[O], 84.2
C-C: [CH2]OC + C[C](N)O, 85.1
C-C: COC[C](N)O + [CH3], 87.6
C-N: COC[C](C)O + [NH2], 88.7
C-O: C[O] + [CH2]C(C)(N)O, 88.9
C-O: COC[C](C)N + [OH], 96.0
C-H: [CH2]OCC(C)(N)O + [H], 96.9
C-H: CO[CH]C(C)(N)O + [H], 97.6
N-H: COCC(C)([NH])O + [H], 103.1
C-H: [CH2]C(N)(O)COC + [H], 103.4
O-H: COCC(C)(N)[O] + [H], 108.0